# Effects of one substituent (computed, gas phase, 298.15 K, ±0.5 kcal/mol)

## Bond dissociation enthalpy

| substituent | molecule | product | bond dissociation enthalpy (kcal/mol) |
| --- | --- | --- | --- |
| cyclopropyl | C#CCNC(=O)NCC1CC1 | C#CC[NH] + O=[C]NCC1CC1 | 93.5 |
| methyl | C#CCNC(=O)NCC | C#CC[NH] + CCN[C]=O | 93.6 |
| aminomethyl | C#CCNC(=O)NCCN | C#CC[NH] + NCCN[C]=O | 93.9 |
| ethynyl | C#CCNC(=O)NCC#C | C#CC[NH] + C#CCN[C]=O | 93.9 |
| methylthio | C#CCNC(=O)NCSC | C#CC[NH] + CSCN[C]=O | 94.3 |
| carboxy | C#CCNC(=O)NCC(=O)O | C#CC[NH] + O=[C]NCC(=O)O | 94.7 |
| formyl | C#CCNC(=O)NCC=O | C#CC[NH] + O=[C]NCC=O | 94.8 |
| carbamoyl | C#CCNC(=O)NCC(N)=O | C#CC[NH] + NC(=O)CN[C]=O | 95.2 |
| mercapto | C#CCNC(=O)NCS | C#CC[NH] + O=[C]NCS | 95.6 |
| cyano | C#CCNC(=O)NCC#N | C#CC[NH] + N#CCN[C]=O | 95.7 |
| chloro | C#CCNC(=O)NCCl | C#CC[NH] + O=[C]NCCl | 96.0 |
| methylsulfonyl | C#CCNC(=O)NCS(C)(=O)=O | C#CC[NH] + CS(=O)(=O)CN[C]=O | 96.6 |

## Deprotonation enthalpy

| substituent | molecule | product | deprotonation enthalpy (kcal/mol) |
| --- | --- | --- | --- |
| methylsulfonyl | CS(=O)(=O)c1cc([N+](=O)[O-])[nH]n1 | CS(=O)(=O)c1cc([N+](=O)[O-])[n-]n1 | 315.1 |
| bromo | O=[N+]([O-])c1cc(Br)n[nH]1 | O=[N+]([O-])c1cc(Br)n[n-]1 | 323.0 |
| methoxycarbonyl | COC(=O)c1cc([N+](=O)[O-])[nH]n1 | COC(=O)c1cc([N+](=O)[O-])[n-]n1 | 323.4 |
| acetoxy | CC(=O)Oc1cc([N+](=O)[O-])[nH]n1 | CC(=O)Oc1cc([N+](=O)[O-])[n-]n1 | 324.4 |
| ethynyl | C#Cc1cc([N+](=O)[O-])[nH]n1 | C#Cc1cc([N+](=O)[O-])[n-]n1 | 325.0 |
| vinyl | C=Cc1cc([N+](=O)[O-])[nH]n1 | C=Cc1cc([N+](=O)[O-])[n-]n1 | 329.3 |
| aminomethyl | NCc1cc([N+](=O)[O-])[nH]n1 | NCc1cc([N+](=O)[O-])[n-]n1 | 330.1 |
| hydroxy | O=[N+]([O-])c1cc(O)n[nH]1 | O=[N+]([O-])c1cc(O)n[n-]1 | 330.3 |
| H | O=[N+]([O-])c1ccn[nH]1 | O=[N+]([O-])c1ccn[n-]1 | 332.1 |
| methoxy | COc1cc([N+](=O)[O-])[nH]n1 | COc1cc([N+](=O)[O-])[n-]n1 | 332.2 |
| cyclopropyl | O=[N+]([O-])c1cc(C2CC2)n[nH]1 | O=[N+]([O-])c1cc(C2CC2)n[n-]1 | 332.3 |
| dimethylamino | CN(C)c1cc([N+](=O)[O-])[nH]n1 | CN(C)c1cc([N+](=O)[O-])[n-]n1 | 333.7 |